## Calculated conformers (gas phase, atoms numbered as in the SMILES, hydrogens last, machine-learned potential, ±0.4 kJ/mol)

### C=C/C=C(\COC)C(=O)C#CC

conformer: shape | energy above the lowest (kJ/mol)
- 1: C1-C2-C3-C4 179°; C3-C4-C5-O6 65°; C4-C5-O6-C7 69°; C3-C4-C8-O9 -177° | 0.00
- 2: C1-C2-C3-C4 -179°; C3-C4-C5-O6 -70°; C4-C5-O6-C7 -175°; C3-C4-C8-O9 -179° | 2.40
- 3: C1-C2-C3-C4 -180°; C3-C4-C5-O6 -2°; C4-C5-O6-C7 -180°; C3-C4-C8-O9 -179° | 3.66
- 4: C1-C2-C3-C4 180°; C3-C4-C5-O6 -102°; C4-C5-O6-C7 73°; C3-C4-C8-O9 -171° | 6.07
- 5: C1-C2-C3-C4 179°; C3-C4-C5-O6 -107°; C4-C5-O6-C7 72°; C3-C4-C8-O9 5° | 9.46

### C=C(C)BCCl

- 1: C1-C2-B4-C5 178°; C2-B4-C5-Cl6 90° | 0.00
- 2: C1-C2-B4-C5 180°; C2-B4-C5-Cl6 180° | 3.39
- 3: C1-C2-B4-C5 -25°; C2-B4-C5-Cl6 -95° | 6.28
- 4: C1-C2-B4-C5 -5°; C2-B4-C5-Cl6 172° | 10.59